**Conformers, computed (isolated molecules, atoms numbered as in the SMILES, hydrogens last, ±0.4 kJ/mol)**

CS(=O)(=O)c1nnnn1/C(=C\Cl)C(=O)OC(F)F:

conformer: shape | ΔE (kJ/mol)
- 1: C1-S2-C5-N6 -67°; N8-N9-C10-C11 -68°; N9-C10-C13-O14 -4°; C10-C13-O15-C16 -177°; C13-O15-C16-F17 -85° | 0.00
- 2: C1-S2-C5-N6 -50°; N8-N9-C10-C11 -70°; N9-C10-C13-O14 173°; C10-C13-O15-C16 170°; C13-O15-C16-F17 93° | 0.56
- 3: C1-S2-C5-N6 68°; N8-N9-C10-C11 71°; N9-C10-C13-O14 2°; C10-C13-O15-C16 -179°; C13-O15-C16-F17 160° | 0.90
- 4: C1-S2-C5-N6 35°; N8-N9-C10-C11 82°; N9-C10-C13-O14 6°; C10-C13-O15-C16 178°; C13-O15-C16-F17 -159° | 2.59
- 5: C1-S2-C5-N6 33°; N8-N9-C10-C11 84°; N9-C10-C13-O14 4°; C10-C13-O15-C16 179°; C13-O15-C16-F17 84° | 2.65

CS(=O)(=O)c1nnoc1[C@@H](O)c1cnsn1:

- 1: C1-S2-C5-N6 73°; O8-C9-C10-O11 121°; C9-C10-O11-H21 63°; C9-C10-C12-C13 -163°; hydrogen bond O11-H···O3 1.91 Å | 0.00
- 2: C1-S2-C5-N6 -59°; O8-C9-C10-O11 127°; C9-C10-O11-H21 64°; C9-C10-C12-C13 -155°; hydrogen bond O11-H···O3 1.88 Å | 5.07
- 3: C1-S2-C5-N6 66°; O8-C9-C10-O11 -37°; C9-C10-O11-H21 89°; C9-C10-C12-C13 83°; hydrogen bond O11-H···N16 2.22 Å | 9.47
- 4: C1-S2-C5-N6 -59°; O8-C9-C10-O11 -34°; C9-C10-O11-H21 84°; C9-C10-C12-C13 88°; hydrogen bond O11-H···N16 2.28 Å | 11.92
- 5: C1-S2-C5-N6 -91°; O8-C9-C10-O11 146°; C9-C10-O11-H21 82°; C9-C10-C12-C13 58°; hydrogen bond O11-H···O4 2.06 Å | 14.28

CS(=O)(=O)c1nnoc1Cl:

conformer: shape; ΔE (kJ/mol)
- 1: C1-S2-C5-N6 -59°; 0.00
- 2: C1-S2-C5-N6 -1°; 5.28

CS(=O)(=O)c1nnon1:

- 1: C1-S2-C5-N6 179°; 0.00
- 2: C1-S2-C5-N6 0°; 4.23